Electron affinities of radicals, computed (gas phase, 298.15 K, from a machine-learned potential, ±0.6 kcal/mol):

radical: anion; electron affinity (kcal/mol)
C#C[C](O)C(=O)OCC(C)(C)C: C#C[C-](O)C(=O)OCC(C)(C)C; 38.9
[CH2]C(=O)Nc1c[nH]c2cc(C)ccc12: [CH2-]C(=O)Nc1c[nH]c2cc(C)ccc12; 39.3
COC(=O)[CH]Oc1cccc(C(C)C)c1: COC(=O)[CH-]Oc1cccc(C(C)C)c1; 40.4
COc1ccc([C](C)C=O)cc1: COc1ccc([C-](C)C=O)cc1; 43.6
CO[CH]C(=O)C=C(O)c1ccccc1: CO[CH-]C(=O)C=C(O)c1ccccc1; 47.0
CC(=O)[N]c1c[nH]c2cc(C)ccc12: CC(=O)[N-]c1c[nH]c2cc(C)ccc12; 52.3
CC(=O)NC1=C[N]c2cc(C)ccc21: CC(=O)Nc1c[n-]c2cc(C)ccc12; 57.8
C#CC([O])C(=O)OCC(C)(C)C: C#CC([O-])C(=O)OCC(C)(C)C; 65.6
Cc1ccc2c(c1)[N]C=C2C(=O)O: Cc1ccc2c(C(=O)O)c[n-]c2c1; 70.5
COCC(=O)C=C([O])c1ccccc1: COCC(=O)C=C([O-])c1ccccc1; 72.2
Cc1ccc2c(C([O])=O)c[nH]c2c1: Cc1ccc2c(C(=O)[O-])c[nH]c2c1; 79.0
[C]#CC(O)C(=O)OCC(C)(C)C: [C-]#CC(O)C(=O)OCC(C)(C)C; 81.1